# Calculated bond strengths (isolated molecules, 298.15 K, machine-learned potential, ±1.9 kJ/mol)

## O=CC=C=CCCl

bond: radicals formed, bond dissociation enthalpy (kJ/mol)
C-Cl: [CH2]C=C=CC=O + [Cl], 295.5
C-C: [CH]=C=CC=O + [CH2]Cl, 313.9
C-C: [CH]=O + [CH]=C=CCCl, 315.3
C-H: O=CC=C=C[CH]Cl + [H], 363.2
C-H: O=CC=C=[C]CCl + [H], 368.8
C-H: O=[C]C=C=CCCl + [H], 382.7
C-H: O=C[C]=C=CCCl + [H], 386.6

## COc1ccc(N)o1

C-O: [CH3] + Nc1ccc([O])o1, 153.7
N-H: COc1ccc([NH])o1 + [H], 312.0
C-H: [CH2]Oc1ccc(N)o1 + [H], 412.4
C-O: C[O] + Nc1cc[c]o1, 452.8
C-N: COc1cc[c]o1 + [NH2], 462.2
C-H: COc1[c]cc(N)o1 + [H], 495.3
C-H: COc1c[c]c(N)o1 + [H], 502.1

## ON=C(CB(O)O)Cc1ccccc1

N-O: [OH] + [N]=C(CB(O)O)Cc1ccccc1, 266.4
C-H: ON=C([CH]c1ccccc1)CB(O)O + [H], 352.2
C-C: ON=[C]CB(O)O + [CH2]c1ccccc1, 357.5
O-H: [O]N=C(CB(O)O)Cc1ccccc1 + [H], 364.0
C-H: ON=C([CH]B(O)O)Cc1ccccc1 + [H], 365.9
C-C: [CH2]C(CB(O)O)=NO + [c]1ccccc1, 386.5
C-B: [CH2]C(Cc1ccccc1)=NO + O[B]O, 402.6
C-C: ON=[C]Cc1ccccc1 + [CH2]B(O)O, 413.3
C-H: ON=C(CB(O)O)Cc1c[c]ccc1 + [H], 471.3
C-H: ON=C(CB(O)O)Cc1cc[c]cc1 + [H], 472.3
C-H: ON=C(CB(O)O)Cc1[c]cccc1 + [H], 473.8
O-H: [O]B(O)CC(Cc1ccccc1)=NO + [H], 482.5
B-O: O[B]CC(Cc1ccccc1)=NO + [OH], 630.3